Bonds broken and formed, calculated (gas phase, 298.15 K, bond dissociation enthalpies in kJ/mol, ±2 kJ/mol)

CC(=O)OC(CC=O)C(=O)NCF + C -> CCC=O + CC(=O)OCC(=O)NCF; broken C-C in CC(=O)OC(CC=O)C(=O)NCF 323, C-H in C 438; formed C-C in CCC=O 349, C-H in CC(=O)OCC(=O)NCF 386; ΔH 761 - 735 = 26 kJ/mol